**Computed enthalpies of isomers (gas phase, 298.15 K, ±0.3 kcal/mol)**

C12H14F3N5O2

isomer: ΔH relative to the lowest isomer listed (kcal/mol)
O=C(Nc1nccnn1)[C@]12CC[C@@H](OC(F)(F)F)[C@H]1CNC2: 0.0
O=C(Nc1nccnn1)[C@]12CC[C@H](OC(F)(F)F)[C@H]1CNC2: 1.6
O=C(Nc1nccnn1)[C@]12CC[C@@H](OC(F)(F)F)[C@@H]1CNC2: 12.5
O=C(Nc1nccnn1)[C@]12CC[C@H](OC(F)(F)F)[C@@H]1CNC2: 13.8

C6H9NO3

CC(=O)/C=C(\O)CC(N)=O: 0.0
CC(=O)/C=C(/O)CC(N)=O: 5.8